Relaxed molecules: computed positions (Å); atoms in the order of the SMILES, hydrogens last

19
C5H11O2P
C -0.288 -1.296 1.944
P 0.526 -1.118 0.301
C 1.741 0.193 0.714
C -0.809 -0.191 -0.640
C -1.116 1.121 -0.001
O -0.754 2.192 -0.443
C -0.440 -0.044 -2.113
O 0.763 0.675 -2.298
H -0.536 -0.347 2.418
H 0.398 -1.833 2.597
H -1.191 -1.898 1.848
H 2.436 -0.225 1.443
H 1.291 1.090 1.138
H 2.296 0.460 -0.181
H -1.688 -0.837 -0.541
H -1.677 1.086 0.948
H -1.265 0.441 -2.644
H -0.286 -1.029 -2.548
H 0.598 1.555 -1.942

Bonds of each atom but hydrogen, with their lengths:
C1: P2 1.842, H9 1.089, H10 1.089, H11 1.090
P2: C1 1.842, C3 1.835, C4 1.878
C3: P2 1.835, H12 1.090, H13 1.089, H14 1.086
C4: P2 1.878, C5 1.491, C7 1.526, H15 1.095
C5: C4 1.491, O6 1.214, H16 1.103
O6: C5 1.214
C7: C4 1.526, O8 1.414, H17 1.094, H18 1.088
O8: C7 1.414, H19 0.964

Double bond: C5=O6

C4 [C@@H]: H15, C5, C7 clockwise seen from P2

SMILES: CP(C)[C@@H](C=O)CO

---

30
C13H14O3
C 1.006 -2.605 2.430
C 0.560 -1.358 2.559
C 0.498 -0.351 1.449
O 1.015 -0.940 0.274
C 1.198 0.005 -0.766
C 1.785 -0.737 -1.921
C 2.162 -0.220 -3.095
C 2.034 1.213 -3.395
O 1.591 2.055 -2.650
O 2.479 1.505 -4.636
C -0.924 0.141 1.257
C -1.888 -0.727 0.743
C -3.196 -0.294 0.568
C -3.554 1.006 0.917
C -2.598 1.873 1.430
C -1.285 1.440 1.595
H 1.376 -2.968 1.484
H 1.007 -3.278 3.274
H 0.188 -1.002 3.513
H 1.118 0.514 1.723
H 0.250 0.472 -1.047
H 1.863 0.811 -0.441
H 1.902 -1.801 -1.760
H 2.576 -0.848 -3.868
H 2.356 2.456 -4.747
H -1.603 -1.737 0.481
H -3.937 -0.970 0.166
H -4.573 1.341 0.784
H -2.869 2.885 1.695
H -0.535 2.118 1.981

Bonds of each atom but hydrogen, with their lengths:
C1: C2 1.331, H17 1.079, H18 1.079
C2: C1 1.331, C3 1.500, H19 1.084
C3: C2 1.500, O4 1.412, C11 1.517, H20 1.099
O4: C3 1.412, C5 1.417
C5: O4 1.417, C6 1.493, H21 1.094, H22 1.094
C6: C5 1.493, C7 1.337, H23 1.082
C7: C6 1.337, C8 1.470, H24 1.079
C8: C7 1.470, O9 1.208, O10 1.350
O9: C8 1.208
O10: C8 1.350, H25 0.965
C11: C3 1.517, C12 1.395, C16 1.390
C12: C11 1.395, C13 1.389, H26 1.082
C13: C12 1.389, C14 1.393, H27 1.081
C14: C13 1.393, C15 1.389, H28 1.081
C15: C14 1.389, C16 1.392, H29 1.081
C16: C11 1.390, C15 1.392, H30 1.082

Double bonds: C1=C2, C6=C7, C8=O9
Aromatic bonds: C11:C12, C11:C16, C12:C13, C13:C14, C14:C15, C15:C16

C3 [C@@H]: H20, O4, C11 clockwise seen from C2
C6=C7 Z: C5 and C8 on the same side

SMILES: C=C[C@@H](OC/C=C\C(=O)O)c1ccccc1